Computed tautomeric equilibria (isolated molecules, 298.15 K, ±1.7 kJ/mol)

| tautomer A | tautomer B | ΔH (A to B) (kJ/mol) | ΔG (A to B) (kJ/mol) | B at equilibrium (%) |
| --- | --- | --- | --- | --- |
| CC(=O)Oc1cscn1 | C=C(O)Oc1cscn1 | 101 | 105 | <1 |
| CC=CC(C=O)C(C)=O | C=C(O)C(C=CC)=CO | 50 | 56 | <1 |
| CC=CC(C=O)C(C)=O | CC=CC(C=O)=C(C)O | -23 | -18 | >99 |
| CC=CC(C=O)C(C)=O | CCC=C(C=O)C(C)=O | -15 | -12 | >99 |
| CC=CC(C=O)C(C)=O | C=C(O)C(C=O)=CCC | 23 | 31 | <1 |
| CC(=O)Cn1ccnn1 | C=C(O)Cn1ccnn1 | 41 | 45 | <1 |
| CC(=O)Cn1ccnn1 | CC(O)=Cn1ccnn1 | 11 | 15 | <1 |